Conformers (calculated, isolated molecules, atoms numbered as in the SMILES, hydrogens last, from a machine-learned potential, ±0.4 kJ/mol)

**FC(F)[C@@H]1CCC[C@@H]1NNCNc1ccccn1**

conformer  shape                                                                                               energy above the lowest (kJ/mol)
1          F1-C2-C4-C5 174°; C7-C8-N9-N10 65°; C8-N9-N10-C11 -157°; N9-N10-C11-N12 -53°; N10-C11-N12-C13 -59°  0.00
2          F1-C2-C4-C5 -57°; C7-C8-N9-N10 69°; C8-N9-N10-C11 159°; N9-N10-C11-N12 53°; N10-C11-N12-C13 59°     0.15
3          F1-C2-C4-C5 -57°; C7-C8-N9-N10 68°; C8-N9-N10-C11 160°; N9-N10-C11-N12 55°; N10-C11-N12-C13 57°     7.28
4          F1-C2-C4-C5 -65°; C7-C8-N9-N10 172°; C8-N9-N10-C11 169°; N9-N10-C11-N12 180°; N10-C11-N12-C13 -69°  8.17
5          F1-C2-C4-C5 -62°; C7-C8-N9-N10 -55°; C8-N9-N10-C11 168°; N9-N10-C11-N12 53°; N10-C11-N12-C13 48°    13.44

**FC(F)[C@@H]1CCC[C@@H]2CC[C@@H]2C1**

conformer  shape             energy above the lowest (kJ/mol)
1          F1-C2-C4-C5 59°   0.00
2          F1-C2-C4-C5 62°   0.53
3          F1-C2-C4-C5 -55°  9.52
4          F1-C2-C4-C5 57°   16.40

**FC(F)[C@@H]1CCC[C@@H]2CC[C@H]2C1**

conformer  shape              energy above the lowest (kJ/mol)
1          F1-C2-C4-C5 -179°  0.00
2          F1-C2-C4-C5 -167°  7.56
3          F1-C2-C4-C5 81°    11.05
4          F1-C2-C4-C5 -174°  21.82

**FC(F)[C@@H]1CCC[C@H]2CC[C@@H]2C1**

conformer  shape              energy above the lowest (kJ/mol)
1          F1-C2-C4-C5 -177°  0.00
2          F1-C2-C4-C5 -167°  5.75
3          F1-C2-C4-C5 -175°  5.87
4          F1-C2-C4-C5 -46°   9.12

**FC(F)[C@@H]1CCC[C@H]2CC[C@H]2C1**

conformer  shape              energy above the lowest (kJ/mol)
1          F1-C2-C4-C5 -179°  0.00
2          F1-C2-C4-C5 -59°   2.84
3          F1-C2-C4-C5 -58°   3.37
4          F1-C2-C4-C5 -65°   4.87
5          F1-C2-C4-C5 -174°  11.42

**FC(F)[C@@H]1CCC[C@@H]2CN(/C=N/c3cn[nH]n3)c3ocnc3[C@@H]2C1**

conformer  shape                                                      energy above the lowest (kJ/mol)
1          F1-C2-C4-C5 62°; C9-N10-C11-N12 -1°; C11-N12-C13-C14 172°  0.00
2          F1-C2-C4-C5 70°; C9-N10-C11-N12 0°; C11-N12-C13-C14 162°   1.38
3          F1-C2-C4-C5 69°; C9-N10-C11-N12 1°; C11-N12-C13-C14 -168°  1.77
4          F1-C2-C4-C5 59°; C9-N10-C11-N12 -3°; C11-N12-C13-C14 175°  4.32